Calculated reaction thermochemistry (isolated molecules, 298.15 K, ±0.03 eV)

| reaction | type | heat of reaction (eV) |
| --- | --- | --- |
| CC(=O)Nc1ncccc1C(=O)O + CN ⇌ CNC(=O)c1cccnc1NC(C)=O + O | condensation of the acid with methylamine | -0.261 |
| CC(=O)Nc1ncccc1C(=O)O + CO ⇌ COC(=O)c1cccnc1NC(C)=O + O | esterification with methanol | -0.223 |
| CC(=O)Nc1ncccc1C(=O)O ⇌ CC(=O)Nc1ccccn1 + O=C=O | loss of carbon dioxide | -0.308 |
| CC(=O)Nc1ncccc1C(=O)O + O[N+](=O)[O-] ⇌ CC(=O)Nc1nc([N+](=O)[O-])ccc1C(=O)O + O | nitration of the aromatic ring with nitric acid | -1.110 |